Calculated isomers (isolated molecules, 298.15 K)

**C14H26N2O2 (±1.2 kJ/mol)**

isomer: ΔH relative to the lowest isomer listed (kJ/mol)
- COC(=O)[C@@]1(N(C)C)CNCC[C@H]2CCCC[C@H]21: 0
- COC(=O)[C@@]1(N(C)C)CNCC[C@@H]2CCCC[C@H]21: 0
- COC(=O)[C@@]1(N(C)C)CNCC[C@H]2CCCC[C@@H]21: 4
- COC(=O)[C@@]1(N(C)C)CNCC[C@@H]2CCCC[C@@H]21: 27

**C9H15N2O2PS (±3 kJ/mol)**

- CP(C)c1cccc([C@@H](N)S(N)(=O)=O)c1: 0
- COc1cccc(O)c1S[P@@](C)CNN: 115
- CP(C)c1cnsc1[C@@H](O)N1CCCO1: 204

**C6H10O3 (±0.8 kJ/mol)**

- CO/C=C/C(=O)CCO: 0
- CO/C=C\C(=O)CCO: 13